# Computed bond strengths (gas phase, 298.15 K, some bonds left out, ±0.5 kcal/mol)

## COCCSC(C)=O

bond	radicals formed	bond dissociation enthalpy (kcal/mol)
C-O	[CH3] (methyl radical) + CC(=O)SCC[O]	83.7
C-O	C[O] (methoxy radical) + [CH2]CSC(C)=O	85.0
C-C	[CH2]OC + [CH2]SC(C)=O	81.0
C-S	[CH2]COC + CC(=O)[S]	78.3
C-S	COCC[S] + C[C]=O (acetyl radical)	75.6
C-C	COCCS[C]=O + [CH3] (methyl radical)	83.7
C-H	CO[CH]CSC(C)=O + [H] (hydrogen atom)	93.3
C-H	COC[CH]SC(C)=O + [H] (hydrogen atom)	95.7
C-H	[CH2]C(=O)SCCOC + [H] (hydrogen atom)	97.1

## C#CC1NC1c1ccco1

bond	radicals formed	bond dissociation enthalpy (kcal/mol)
C-C	[C]#C + [CH]1NC1c1ccco1	129.2
C-C	C#CC1[CH]N1 + [c]1ccco1	117.8
C-H	[C]#CC1NC1c1ccco1 + [H] (hydrogen atom)	131.5
C-H	C#C[C]1NC1c1ccco1 + [H] (hydrogen atom)	97.3
N-H	C#CC1[N]C1c1ccco1 + [H] (hydrogen atom)	96.9
C-H	C#CC1N[C]1c1ccco1 + [H] (hydrogen atom)	96.7
C-H	C#CC1NC1c1[c]cco1 + [H] (hydrogen atom)	120.6
C-H	C#CC1NC1c1c[c]co1 + [H] (hydrogen atom)	119.8
C-H	C#CC1NC1c1cc[c]o1 + [H] (hydrogen atom)	119.9

## CP(C)CO

bond	radicals formed	bond dissociation enthalpy (kcal/mol)
C-P	[CH3] (methyl radical) + C[P]CO	75.0
C-P	C[P]C + [CH2]O	67.8
C-O	[CH2]P(C)C + [OH] (hydroxyl radical)	86.8
C-H	[CH2]P(C)CO + [H] (hydrogen atom)	97.6
C-H	CP(C)[CH]O + [H] (hydrogen atom)	91.2
O-H	CP(C)C[O] + [H] (hydrogen atom)	96.9

## CC(=O)Nc1cc(O)[nH]n1

bond	radicals formed	bond dissociation enthalpy (kcal/mol)
C-C	[CH3] (methyl radical) + O=[C]Nc1cc(O)[nH]n1	88.9
C-N	C[C]=O (acetyl radical) + [NH]c1cc(O)[nH]n1	84.1
C-N	CC([NH])=O + Oc1c[c]n[nH]1	116.7
C-O	CC(=O)Nc1c[c][nH]n1 + [OH] (hydroxyl radical)	116.5
C-H	[CH2]C(=O)Nc1cc(O)[nH]n1 + [H] (hydrogen atom)	98.0
N-H	CC(=O)[N]c1cc(O)[nH]n1 + [H] (hydrogen atom)	98.2
C-H	CC(=O)Nc1[c]c(O)[nH]n1 + [H] (hydrogen atom)	122.1
O-H	CC(=O)Nc1cc([O])[nH]n1 + [H] (hydrogen atom)	76.1
N-H	CC(=O)NC1=N[N]C(O)=C1 + [H] (hydrogen atom)	89.4

## CCc1cc(C#N)c(CN)o1

bond	radicals formed	bond dissociation enthalpy (kcal/mol)
C-C	[CH3] (methyl radical) + [CH2]c1cc(C#N)c(CN)o1	75.5
C-C	[CH2]C (ethyl radical) + N#Cc1c[c]oc1CN	113.2
C-C	CCc1c[c]c(CN)o1 + [C]#N	141.7
C-C	CCc1cc(C#N)[c]o1 + [CH2]N	106.8
C-N	[CH2]c1oc(CC)cc1C#N + [NH2] (amino radical)	68.8
C-H	[CH2]Cc1cc(C#N)c(CN)o1 + [H] (hydrogen atom)	102.4
C-H	C[CH]c1cc(C#N)c(CN)o1 + [H] (hydrogen atom)	85.2
C-H	CCc1[c]c(C#N)c(CN)o1 + [H] (hydrogen atom)	121.2
C-H	CCc1cc(C#N)c([CH]N)o1 + [H] (hydrogen atom)	76.2
N-H	CCc1cc(C#N)c(C[NH])o1 + [H] (hydrogen atom)	101.7

## CSC(O)C(=O)OCO

bond	radicals formed	bond dissociation enthalpy (kcal/mol)
C-S	[CH3] (methyl radical) + O=C(OCO)C(O)[S]	75.8
C-S	C[S] + O=C([CH]O)OCO	57.5
C-O	CS[CH]C(=O)OCO + [OH] (hydroxyl radical)	80.8
C-C	CS[CH]O + O=[C]OCO	86.2
C-O	CSC(O)[C]=O + [O]CO	99.9
C-O	CSC(O)C([O])=O + [CH2]O	89.6
C-O	[CH2]OC(=O)C(O)SC + [OH] (hydroxyl radical)	100.6
C-H	[CH2]SC(O)C(=O)OCO + [H] (hydrogen atom)	95.3
C-H	CS[C](O)C(=O)OCO + [H] (hydrogen atom)	80.3
O-H	CSC([O])C(=O)OCO + [H] (hydrogen atom)	105.5
C-H	CSC(O)C(=O)O[CH]O + [H] (hydrogen atom)	98.5
O-H	CSC(O)C(=O)OC[O] + [H] (hydrogen atom)	108.1

## CC(=O)c1ccccc1CO

bond	radicals formed	bond dissociation enthalpy (kcal/mol)
C-C	[CH3] (methyl radical) + O=[C]c1ccccc1CO	85.0
C-C	C[C]=O (acetyl radical) + OCc1[c]cccc1	98.4
C-C	CC(=O)c1[c]cccc1 + [CH2]O	98.9
C-O	[CH2]c1ccccc1C(C)=O + [OH] (hydroxyl radical)	84.3
C-H	[CH2]C(=O)c1ccccc1CO + [H] (hydrogen atom)	97.7
C-H	CC(=O)c1[c]cccc1CO + [H] (hydrogen atom)	111.3
C-H	CC(=O)c1c[c]ccc1CO + [H] (hydrogen atom)	113.2
C-H	CC(=O)c1cc[c]cc1CO + [H] (hydrogen atom)	112.8
C-H	CC(=O)c1ccc[c]c1CO + [H] (hydrogen atom)	112.9
C-H	CC(=O)c1ccccc1[CH]O + [H] (hydrogen atom)	78.1
O-H	CC(=O)c1ccccc1C[O] + [H] (hydrogen atom)	106.4

## CC(=O)Nc1ccc(NC(C)=O)o1

bond	radicals formed	bond dissociation enthalpy (kcal/mol)
C-C	[CH3] (methyl radical) + CC(=O)Nc1ccc(N[C]=O)o1	89.3
C-N	C[C]=O (acetyl radical) + CC(=O)Nc1ccc([NH])o1	67.1
C-N	CC([NH])=O + CC(=O)Nc1cc[c]o1	116.7
C-H	[CH2]C(=O)Nc1ccc(NC(C)=O)o1 + [H] (hydrogen atom)	97.0
N-H	CC(=O)[N]c1ccc(NC(C)=O)o1 + [H] (hydrogen atom)	80.0
C-H	CC(=O)Nc1[c]cc(NC(C)=O)o1 + [H] (hydrogen atom)	119.6